Calculated bond strengths (isolated molecules, 298.15 K, ±0.02 eV)

CC(=O)CCCCCCO

bond: radicals formed; bond dissociation enthalpy (eV)
O-H: CC(=O)CCCCCC[O] + [H]; 4.544
C-H: CC(=O)C[CH]CCCCO + [H]; 4.320
C-H: CC(=O)CCC[CH]CCO + [H]; 4.271
C-H: CC(=O)CCCC[CH]CO + [H]; 4.209
C-H: CC(=O)CC[CH]CCCO + [H]; 4.136
C-H: [CH2]C(=O)CCCCCCO + [H]; 4.095
C-O: [CH2]CCCCCC(C)=O + [OH]; 4.071
C-H: CC(=O)CCCCC[CH]O + [H]; 4.031
C-H: CC(=O)[CH]CCCCCO + [H]; 3.987
C-C: [CH2]CC(C)=O + [CH2]CCCO; 3.861
C-C: [CH2]CCC(C)=O + [CH2]CCO; 3.857
C-C: [CH2]CCCC(C)=O + [CH2]CO; 3.855
C-C: [CH2]CCCCC(C)=O + [CH2]O; 3.733
C-C: [CH3] + O=[C]CCCCCCO; 3.665
C-C: [CH2]C(C)=O + [CH2]CCCCO; 3.637
C-C: C[C]=O + [CH2]CCCCCO; 3.629

NCC(O)CCO

O-H: NCC([O])CCO + [H]; 4.704
O-H: NCC(O)CC[O] + [H]; 4.609
N-H: [NH]CC(O)CCO + [H]; 4.423
C-H: NCC(O)[CH]CO + [H]; 4.410
C-O: NC[CH]CCO + [OH]; 4.200
C-O: [CH2]CC(O)CN + [OH]; 4.181
C-H: NC[C](O)CCO + [H]; 4.151
C-H: N[CH]C(O)CCO + [H]; 4.095
C-H: NCC(O)C[CH]O + [H]; 4.044
C-N: [NH2] + [CH2]C(O)CCO; 3.895
C-C: [CH2]C(O)CN + [CH2]O; 3.889
C-C: NC[CH]O + [CH2]CO; 3.826
C-C: [CH2]N + O[CH]CCO; 3.529

NC(=O)c1ccnc(F)c1

C-F: NC(=O)c1c[c]ncc1 + [F]; 5.467
C-H: NC(=O)c1[c]c(F)ncc1 + [H]; 4.911
C-H: NC(=O)c1[c]cnc(F)c1 + [H]; 4.907
N-H: [NH]C(=O)c1ccnc(F)c1 + [H]; 4.830
C-H: NC(=O)c1c[c]nc(F)c1 + [H]; 4.727
C-N: [NH2] + O=[C]c1ccnc(F)c1; 4.324
C-C: N[C]=O + Fc1c[c]ccn1; 4.300